Geometry of O=[N+]([O-])/C=C/C=C/CF, C5H6FNO2, computed (isolated molecules, Å, at the energy minimum)

15
C5H6FNO2
H 1.34 -0.31 0.52
O -3.38 -0.44 1.30
C -1.10 -0.69 1.57
H 2.26 0.22 -2.79
H -0.04 0.91 -1.93
C 0.52 0.02 -0.10
H 2.33 1.82 -2.05
C -0.83 -0.14 0.39
C 0.78 0.57 -1.30
O -2.62 -1.34 3.13
N -2.47 -0.83 2.03
F 3.11 0.31 -0.98
C 2.14 0.77 -1.86
H -0.39 -1.08 2.28
H -1.66 0.20 -0.22

Rotational constants (GHz): 6.430, 0.518, 0.481